**Conformers (computed, gas phase, atoms numbered as in the SMILES, hydrogens last, ±0.1 kcal/mol)**

**N#C[C@@H]1C[N@]1C1CCC1**

conformer: shape; energy above the lowest (kcal/mol)
- 1: C4-N5-C6-C7 -159°; 0.00
- 2: C4-N5-C6-C7 -162°; 0.80

**C[S@@](=O)CC(=N)OCc1ccc(C(F)(F)F)cc1**

conformer: shape | energy above the lowest (kcal/mol)
- 1: C1-S2-C4-C5 -52°; S2-C4-C5-N6 -57°; C4-C5-O7-C8 -178°; C5-O7-C8-C9 179°; O7-C8-C9-C10 76° | 0.00
- 2: C1-S2-C4-C5 -53°; S2-C4-C5-N6 -56°; C4-C5-O7-C8 -179°; C5-O7-C8-C9 -179°; O7-C8-C9-C10 68° | 0.00
- 3: C1-S2-C4-C5 -177°; S2-C4-C5-N6 46°; C4-C5-O7-C8 179°; C5-O7-C8-C9 -83°; O7-C8-C9-C10 105°; hydrogen bond N6-H···O3 2.21 Å | 0.43
- 4: C1-S2-C4-C5 -177°; S2-C4-C5-N6 50°; C4-C5-O7-C8 -179°; C5-O7-C8-C9 85°; O7-C8-C9-C10 80°; hydrogen bond N6-H···O3 2.23 Å | 0.50
- 5: C1-S2-C4-C5 -176°; S2-C4-C5-N6 44°; C4-C5-O7-C8 -178°; C5-O7-C8-C9 179°; O7-C8-C9-C10 87°; hydrogen bond N6-H···O3 2.21 Å | 0.94

**C[C@@H]1C[C@H](Br)C[C@@H]1F**

conformer: shape; energy above the lowest (kcal/mol)
- 1: differs in other angles; 0.00
- 2: differs in other angles; 2.10